## Calculated geometry (isolated molecules, Å, at the energy minimum)

23
C9H9NO4
H 0.400 2.073 -2.073
H -3.232 -0.996 -0.472
C 1.022 1.355 -1.572
O 0.407 0.210 -1.194
H 3.459 -0.290 -0.139
C 2.333 1.336 -1.216
C 2.545 0.086 -0.564
H 3.053 2.114 -1.398
C -1.856 0.234 0.567
C 0.940 -1.838 -0.034
H 0.135 1.860 1.133
H -1.158 2.036 2.334
C -1.312 -1.845 -0.761
H -2.521 -1.741 0.993
O -1.515 -2.075 -1.927
H 1.729 -2.376 0.484
C -2.329 -1.125 0.115
H 0.324 1.129 2.752
N -0.212 -2.378 -0.076
C 1.342 -0.560 -0.578
O -2.243 1.282 0.124
C -0.377 1.378 1.963
O -0.935 0.129 1.539
SMILES: COC(=O)CC(=O)/N=C\c1ccco1